# Effects of one substituent (computed, isolated molecules, 298.15 K, ±0.5 kcal/mol)

## Bond dissociation enthalpy

substituent     molecule                   product                            bond dissociation enthalpy (kcal/mol)
2-thienyl       CC(=O)NCC(CO)c1cccs1       CC(=O)NC[CH]c1cccs1 + [CH2]O       78.5
amino           CC(=O)NCC(N)CO             CC(=O)NC[CH]N + [CH2]O             81.8
H               CC(=O)NCCCO                [CH2]CNC(C)=O + [CH2]O             88.5
isopropyl       CC(=O)NCC(CO)C(C)C         CC(=O)NC[CH]C(C)C + [CH2]O         88.5
nitro           CC(=O)NCC(CO)[N+](=O)[O-]  CC(=O)NC[CH][N+](=O)[O-] + [CH2]O  90.3
methyl          CC(=O)NCC(C)CO             C[CH]CNC(C)=O + [CH2]O             90.6
difluoromethyl  CC(=O)NCC(CO)C(F)F         CC(=O)NC[CH]C(F)F + [CH2]O         91.7

substituent      molecule                   product                            bond dissociation enthalpy (kcal/mol)
bromo            COC(=O)CC(C)CBr            [CH2]C(=O)OC + C[CH]CBr            82.4
tert-butyl       COC(=O)CC(C)CC(C)(C)C      [CH2]C(=O)OC + C[CH]CC(C)(C)C      82.7
aminomethyl      COC(=O)CC(C)CCN            [CH2]C(=O)OC + C[CH]CCN            84.0
methylthio       COC(=O)CC(C)CSC            [CH2]C(=O)OC + C[CH]CSC            84.0
mercapto         COC(=O)CC(C)CS             [CH2]C(=O)OC + C[CH]CS             84.1
methylsulfonyl   COC(=O)CC(C)CS(C)(=O)=O    [CH2]C(=O)OC + C[CH]CS(C)(=O)=O    84.1
trifluoromethyl  COC(=O)CC(C)CC(F)(F)F      [CH2]C(=O)OC + C[CH]CC(F)(F)F      84.2
isopropyl        COC(=O)CC(C)CC(C)C         [CH2]C(=O)OC + C[CH]CC(C)C         84.2
methyl           CCC(C)CC(=O)OC             C[CH]CC + [CH2]C(=O)OC             84.3
chloro           COC(=O)CC(C)CCl            [CH2]C(=O)OC + C[CH]CCl            84.3
ethyl            CCCC(C)CC(=O)OC            C[CH]CCC + [CH2]C(=O)OC            84.4
formyl           COC(=O)CC(C)CC=O           [CH2]C(=O)OC + C[CH]CC=O           84.7
H                COC(=O)CC(C)C              [CH2]C(=O)OC + C[CH]C              84.7
benzyl           COC(=O)CC(C)CCc1ccccc1     [CH2]C(=O)OC + C[CH]CCc1ccccc1     84.8
cyclopropyl      COC(=O)CC(C)CC1CC1         [CH2]C(=O)OC + C[CH]CC1CC1         85.0
carboxy          COC(=O)CC(C)CC(=O)O        [CH2]C(=O)OC + C[CH]CC(=O)O        85.1
methoxycarbonyl  COC(=O)CC(C)CC(=O)OC       [CH2]C(=O)OC + C[CH]CC(=O)OC       85.2
nitro            COC(=O)CC(C)C[N+](=O)[O-]  [CH2]C(=O)OC + C[CH]C[N+](=O)[O-]  85.4
vinyl            C=CCC(C)CC(=O)OC           C=CC[CH]C + [CH2]C(=O)OC           85.6
fluoro           COC(=O)CC(C)CF             [CH2]C(=O)OC + C[CH]CF             85.8
phenyl           COC(=O)CC(C)Cc1ccccc1      [CH2]C(=O)OC + C[CH]Cc1ccccc1      85.9
dimethylamino    COC(=O)CC(C)CN(C)C         [CH2]C(=O)OC + C[CH]CN(C)C         86.1
methoxy          COCC(C)CC(=O)OC            C[CH]COC + [CH2]C(=O)OC            86.2
acetyl           COC(=O)CC(C)CC(C)=O        [CH2]C(=O)OC + C[CH]CC(C)=O        86.2
amino            COC(=O)CC(C)CN             [CH2]C(=O)OC + C[CH]CN             86.3
acetoxy          COC(=O)CC(C)COC(C)=O       [CH2]C(=O)OC + C[CH]COC(C)=O       86.4
hydroxy          COC(=O)CC(C)CO             [CH2]C(=O)OC + C[CH]CO             86.4
ethynyl          C#CCC(C)CC(=O)OC           C#CC[CH]C + [CH2]C(=O)OC           86.5
hydroxymethyl    COC(=O)CC(C)CCO            [CH2]C(=O)OC + C[CH]CCO            86.9
acetamido        COC(=O)CC(C)CNC(C)=O       [CH2]C(=O)OC + C[CH]CNC(C)=O       87.0
carbamoyl        COC(=O)CC(C)CC(N)=O        [CH2]C(=O)OC + C[CH]CC(N)=O        87.1
cyano            COC(=O)CC(C)CC#N           [CH2]C(=O)OC + C[CH]CC#N           87.2

## Proton affinity

substituent      molecule             product                   proton affinity (kcal/mol)
cyano            N#CCC(N)CO           N#CCC([NH3+])CO           214.1
nitro            NC(CO)C[N+](=O)[O-]  [NH3+]C(CO)C[N+](=O)[O-]  216.9
trifluoromethyl  NC(CO)CC(F)(F)F      [NH3+]C(CO)CC(F)(F)F      217.1
fluoro           NC(CO)CF             [NH3+]C(CO)CF             218.7
chloro           NC(CO)CCl            [NH3+]C(CO)CCl            219.2
bromo            NC(CO)CBr            [NH3+]C(CO)CBr            219.6
mercapto         NC(CO)CS             [NH3+]C(CO)CS             222.5
H                CC(N)CO              CC([NH3+])CO              222.7
ethynyl          C#CCC(N)CO           C#CCC([NH3+])CO           223.2
methyl           CCC(N)CO             CCC([NH3+])CO             224.0
ethyl            CCCC(N)CO            CCCC([NH3+])CO            224.8
isopropyl        CC(C)CC(N)CO         CC(C)CC([NH3+])CO         225.4
formyl           NC(CO)CC=O           [NH3+]C(CO)CC=O           225.6
hydroxy          NC(CO)CO             [NH3+]C(CO)CO             225.9
methylsulfonyl   CS(=O)(=O)CC(N)CO    CS(=O)(=O)CC([NH3+])CO    225.9
methylthio       CSCC(N)CO            CSCC([NH3+])CO            226.0
vinyl            C=CCC(N)CO           C=CCC([NH3+])CO           226.2
carboxy          NC(CO)CC(=O)O        [NH3+]C(CO)CC(=O)O        226.4
methoxy          COCC(N)CO            COCC([NH3+])CO            226.8
phenyl           NC(CO)Cc1ccccc1      [NH3+]C(CO)Cc1ccccc1      227.1
tert-butyl       CC(C)(C)CC(N)CO      CC(C)(C)CC([NH3+])CO      227.2
cyclopropyl      NC(CO)CC1CC1         [NH3+]C(CO)CC1CC1         227.3
acetoxy          CC(=O)OCC(N)CO       CC(=O)OCC([NH3+])CO       228.0
acetyl           CC(=O)CC(N)CO        CC(=O)CC([NH3+])CO        229.0
methoxycarbonyl  COC(=O)CC(N)CO       COC(=O)CC([NH3+])CO       229.4
amino            NCC(N)CO             NCC([NH3+])CO             230.2
benzyl           NC(CO)CCc1ccccc1     [NH3+]C(CO)CCc1ccccc1     231.1
dimethylamino    CN(C)CC(N)CO         CN(C)CC([NH3+])CO         231.2
hydroxymethyl    NC(CO)CCO            [NH3+]C(CO)CCO            231.7
carbamoyl        NC(=O)CC(N)CO        NC(=O)CC([NH3+])CO        232.9
acetamido        CC(=O)NCC(N)CO       CC(=O)NCC([NH3+])CO       234.0
aminomethyl      NCCC(N)CO            NCCC([NH3+])CO            236.8